## Calculated vibrations of OC/C=C\CC1CC1, C7H12O (gas phase, harmonic)

Vibrational wavenumbers, cm⁻¹: 17, 66, 81, 162, 269, 296, 336, 357, 398, 553, 568, 736, 787, 815, 848, 893, 934, 954, 997, 1012, 1016, 1044, 1056, 1077, 1087, 1140, 1167, 1203, 1222, 1226, 1264, 1287, 1316, 1350, 1409, 1420, 1452, 1473, 1492, 1517, 1529, 1708, 3036, 3049, 3091, 3103, 3133, 3138, 3145, 3158, 3165, 3224, 3239, 3828
Zero-point energy: 465.6 kJ/mol
Entropy at 298.15 K (vibrations below 60 cm^-1 counted as 60): 391.7 J/(mol K)
Rotational constants (GHz): 3.294, 1.208, 0.983